Relaxed molecules: calculated positions (nm); atoms in the order of the SMILES, hydrogens last

CC/C=C/C=C=O

15
CC/C=C/C=C=O
C -0.1940 0.1357 -0.0633
C -0.1353 -0.0051 -0.0707
C 0.0132 -0.0053 -0.0528
C 0.0762 -0.0665 0.0480
C 0.2207 -0.0650 0.0668
C 0.2796 -0.1261 0.1679
O 0.3311 -0.1800 0.2571
H -0.1499 0.2000 -0.1395
H -0.1738 0.1805 0.0339
H -0.3018 0.1344 -0.0788
H -0.1809 -0.0685 0.0056
H -0.1606 -0.0492 -0.1675
H 0.0716 0.0501 -0.1256
H 0.0179 -0.1215 0.1211
H 0.2861 -0.0135 -0.0021

CCCCC(F)F

17
CCCCC(F)F
C 0.1832 0.1538 0.0917
C 0.0544 0.1276 0.0150
C 0.0167 -0.0199 0.0146
C -0.1126 -0.0467 -0.0608
C -0.1498 -0.1921 -0.0601
F -0.2671 -0.2114 -0.1265
F -0.0555 -0.2657 -0.1251
H 0.1734 0.1231 0.1958
H 0.2661 0.0979 0.0483
H 0.2097 0.2594 0.0903
H 0.0653 0.1618 -0.0881
H -0.0273 0.1857 0.0585
H 0.0069 -0.0549 0.1179
H 0.0975 -0.0780 -0.0303
H -0.1043 -0.0152 -0.1650
H -0.1953 0.0086 -0.0159
H -0.1610 -0.2342 0.0398